Conformers, calculated (isolated molecules, atoms numbered as in the SMILES, hydrogens last, ±0.4 kJ/mol)

**CCCC(=O)/N=C/SC**

conformer: shape | relative energy (kJ/mol)
1: C1-C2-C3-C4 -71°; C2-C3-C4-O5 -8°; C3-C4-N6-C7 149°; N6-C7-S8-C9 -2° | 0.00
2: C1-C2-C3-C4 180°; C2-C3-C4-O5 0°; C3-C4-N6-C7 -179°; N6-C7-S8-C9 0° | 0.89
3: C1-C2-C3-C4 -71°; C2-C3-C4-O5 -10°; C3-C4-N6-C7 -178°; N6-C7-S8-C9 -1° | 0.93
4: C1-C2-C3-C4 -60°; C2-C3-C4-O5 115°; C3-C4-N6-C7 -179°; N6-C7-S8-C9 0° | 2.95
5: C1-C2-C3-C4 178°; C2-C3-C4-O5 108°; C3-C4-N6-C7 180°; N6-C7-S8-C9 0° | 3.55

**CCCC(=O)/N=C\SC**

1: C1-C2-C3-C4 -70°; C2-C3-C4-O5 -14°; C3-C4-N6-C7 -105°; N6-C7-S8-C9 169° | 0.00
2: C1-C2-C3-C4 69°; C2-C3-C4-O5 16°; C3-C4-N6-C7 103°; N6-C7-S8-C9 -169° | 0.04
3: C1-C2-C3-C4 179°; C2-C3-C4-O5 4°; C3-C4-N6-C7 108°; N6-C7-S8-C9 -168° | 1.08
4: C1-C2-C3-C4 72°; C2-C3-C4-O5 7°; C3-C4-N6-C7 -105°; N6-C7-S8-C9 167° | 1.10